# Calculated vibrations (gas phase, harmonic)

## C=C[C@H]1[C@H]2[C@H](C)C[C@H](C(C)(C)C)C[C@@H]2N[C@@H]1O, C15H27NO

Frequencies (harmonic, cm-1): 24, 46, 70, 74, 125, 144, 154, 177, 191, 208, 232, 238, 244, 254, 271, 290, 309, 324, 340, 365, 386, 391, 430, 442, 447, 490, 494, 522, 536, 555, 610, 673, 742, 784, 842, 852, 869, 882, 914, 938, 940, 947, 949, 952, 957, 964, 1001, 1013, 1020, 1032, 1037, 1042, 1072, 1074, 1098, 1115, 1129, 1140, 1161, 1174, 1187, 1208, 1222, 1237, 1255, 1269, 1278, 1279, 1285, 1302, 1305, 1322, 1327, 1344, 1358, 1362, 1376, 1382, 1389, 1400, 1402, 1410, 1413, 1423, 1428, 1432, 1450, 1468, 1485, 1489, 1492, 1498, 1499, 1504, 1507, 1514, 1518, 1528, 1691, 2961, 2974, 3000, 3010, 3020, 3024, 3026, 3026, 3032, 3038, 3038, 3082, 3090, 3092, 3094, 3098, 3099, 3103, 3111, 3113, 3116, 3117, 3136, 3144, 3233, 3575, 3830
Zero-point energy: 1053.4 kJ/mol
Entropy at 298.15 K (vibrations below 60 cm^-1 counted as 60): 564.4 J/(mol K)
Rotational constants (GHz): 0.797, 0.281, 0.244

## C=C[C@H]1[C@H]2[C@@H](C)C[C@@H](C(C)(C)C)C[C@@H]2N[C@H]1O, C15H27NO

Frequencies (harmonic, cm-1): 42, 57, 72, 94, 118, 154, 159, 192, 220, 228, 240, 259, 267, 271, 276, 300, 316, 322, 332, 373, 378, 387, 429, 440, 448, 492, 504, 525, 536, 566, 627, 691, 742, 770, 812, 824, 871, 884, 893, 915, 938, 940, 947, 949, 958, 972, 988, 1004, 1027, 1036, 1041, 1056, 1074, 1105, 1118, 1131, 1136, 1145, 1162, 1172, 1186, 1194, 1229, 1241, 1260, 1278, 1285, 1296, 1299, 1307, 1313, 1324, 1328, 1349, 1352, 1374, 1380, 1387, 1390, 1393, 1401, 1404, 1410, 1421, 1430, 1444, 1463, 1473, 1484, 1490, 1491, 1495, 1503, 1504, 1507, 1514, 1517, 1526, 1687, 2980, 2992, 2999, 3017, 3019, 3023, 3025, 3027, 3028, 3031, 3033, 3075, 3077, 3086, 3095, 3098, 3099, 3102, 3110, 3113, 3115, 3126, 3140, 3155, 3233, 3559, 3795
Zero-point energy: 1055.1 kJ/mol
Entropy at 298.15 K (vibrations below 60 cm^-1 counted as 60): 556.7 J/(mol K)
Rotational constants (GHz): 0.928, 0.270, 0.230

## C=C[C@H]1[C@H]2[C@@H](C[C@@H](C(C)(C)C)C[C@H]2C)N[C@H]1O, C15H27NO

Frequencies (harmonic, cm-1): 45, 54, 73, 97, 100, 145, 160, 189, 210, 222, 230, 253, 263, 268, 273, 290, 310, 322, 344, 378, 393, 400, 425, 460, 475, 480, 502, 521, 533, 580, 599, 649, 707, 768, 832, 846, 877, 879, 914, 930, 932, 947, 949, 957, 962, 981, 987, 1002, 1011, 1029, 1039, 1042, 1092, 1095, 1113, 1120, 1126, 1142, 1147, 1176, 1178, 1206, 1227, 1237, 1259, 1260, 1281, 1286, 1293, 1305, 1308, 1324, 1327, 1348, 1369, 1372, 1378, 1382, 1388, 1396, 1401, 1403, 1404, 1413, 1426, 1430, 1452, 1468, 1485, 1490, 1491, 1495, 1502, 1506, 1512, 1514, 1517, 1525, 1690, 2979, 2991, 3019, 3021, 3024, 3026, 3026, 3030, 3031, 3038, 3039, 3046, 3084, 3090, 3094, 3095, 3098, 3102, 3109, 3113, 3114, 3120, 3138, 3173, 3232, 3577, 3831
Zero-point energy: 1054.7 kJ/mol
Entropy at 298.15 K (vibrations below 60 cm^-1 counted as 60): 559.1 J/(mol K)
Rotational constants (GHz): 0.841, 0.280, 0.240

## C=C[C@H]1[C@H](OC(=O)[C@H]2CCCNC2)[C@H](N)C[C@@H]1S(C)(=O)=O, C14H24N2O4S

Frequencies (harmonic, cm-1): 20, 39, 44, 57, 63, 75, 87, 96, 129, 151, 168, 184, 200, 219, 224, 251, 267, 288, 292, 310, 321, 326, 355, 381, 401, 423, 447, 484, 510, 518, 537, 554, 567, 600, 656, 684, 752, 774, 775, 792, 824, 834, 854, 878, 887, 904, 908, 913, 944, 947, 952, 969, 975, 990, 996, 1011, 1021, 1032, 1050, 1065, 1075, 1091, 1096, 1128, 1150, 1153, 1155, 1175, 1184, 1192, 1219, 1235, 1252, 1261, 1264, 1288, 1305, 1309, 1320, 1334, 1342, 1346, 1351, 1352, 1355, 1361, 1372, 1377, 1382, 1393, 1402, 1410, 1431, 1458, 1462, 1463, 1481, 1484, 1487, 1496, 1502, 1519, 1666, 1689, 1774, 3008, 3016, 3024, 3031, 3036, 3043, 3052, 3060, 3066, 3075, 3083, 3084, 3092, 3100, 3118, 3125, 3146, 3155, 3166, 3174, 3242, 3494, 3546, 3580
Zero-point energy: 1011.0 kJ/mol
Entropy at 298.15 K (vibrations below 60 cm^-1 counted as 60): 633.5 J/(mol K)
Rotational constants (GHz): 0.410, 0.241, 0.197

## C=C[C@H]1[C@@H]2CCCCC[C@H]2CC[C@H]1O[C@H]1CC[C@@H](C)C[C@H]1S, C20H34OS

Frequencies (harmonic, cm-1): 9, 32, 54, 69, 83, 94, 120, 133, 149, 161, 175, 199, 216, 235, 237, 243, 248, 268, 290, 292, 333, 341, 349, 353, 365, 381, 420, 433, 444, 448, 465, 495, 518, 538, 545, 586, 614, 659, 732, 755, 763, 773, 800, 840, 848, 852, 872, 880, 900, 912, 926, 935, 940, 949, 959, 970, 972, 982, 992, 996, 1012, 1021, 1024, 1041, 1045, 1059, 1076, 1086, 1094, 1096, 1102, 1119, 1130, 1135, 1147, 1158, 1164, 1175, 1190, 1197, 1211, 1230, 1242, 1245, 1248, 1268, 1273, 1283, 1291, 1306, 1311, 1315, 1326, 1327, 1334, 1335, 1349, 1350, 1359, 1364, 1372, 1374, 1381, 1387, 1388, 1389, 1389, 1397, 1398, 1400, 1405, 1410, 1413, 1425, 1456, 1479, 1484, 1488, 1489, 1492, 1495, 1497, 1500, 1504, 1506, 1510, 1514, 1693, 2707, 2961, 2981, 2991, 2999, 3012, 3015, 3016, 3020, 3021, 3025, 3026, 3027, 3029, 3029, 3031, 3032, 3035, 3045, 3054, 3056, 3067, 3072, 3074, 3077, 3079, 3086, 3088, 3100, 3108, 3112, 3123, 3153, 3238
Zero-point energy: 1335.7 kJ/mol
Entropy at 298.15 K (vibrations below 60 cm^-1 counted as 60): 638.8 J/(mol K)
Rotational constants (GHz): 0.416, 0.164, 0.149